Proton affinities of COCC(=O)C=CCN(C)C (computed, isolated molecules, 298.15 K, machine-learned potential, ±0.02 eV):

ion formed	atom	proton affinity (eV)
COCC(=O)C=CC[NH+](C)C	N	9.934